# Calculated tautomers (isolated molecules, 298.15 K, ±4 kJ/mol)

tautomer A	tautomer B	ΔH (A to B) (kJ/mol)	ΔG (A to B) (kJ/mol)
CS(=O)(=O)C1(S(=O)(=O)Nc2ccccn2)CCSC1	CS(=O)(=O)C1(S(=O)(=O)N=c2cccc[nH]2)CCSC1	0.7	2.3
CS(=O)(=O)C1CC(NC(=O)Nc2cnno2)CN1C(F)(F)F	CS(=O)(=O)C1CC(NC(=O)N=c2cn[nH]o2)CN1C(F)(F)F	88.6	90.0
CS(=O)(=O)C1CC(NC(=O)Nc2cnno2)CN1C(F)(F)F	CS(=O)(=O)C1CC(N=C(O)Nc2cnno2)CN1C(F)(F)F	71.3	72.6
CS(=O)(=O)C1CC(NC(=O)Nc2cnno2)CN1C(F)(F)F	CS(=O)(=O)C1CC(NC(O)=Nc2cnno2)CN1C(F)(F)F	47.5	45.9
CS(=O)(=O)C1CC(NC(=O)Nc2cnno2)CN1C(F)(F)F	CS(=O)(=O)C1CC(N=C(O)N=c2cn[nH]o2)CN1C(F)(F)F	172.9	174.3